Relaxed molecules: computed positions (Å); atoms in the order of the SMILES, hydrogens last

# NNC(N)=O

N1: at (0.201, 0.490, -1.792)
N2: at (-0.372, -0.150, -0.672)
C3: at (0.213, 0.081, 0.560)
N4: at (-0.233, -0.770, 1.547)
O5: at (1.052, 0.940, 0.740)
H6: at (1.160, 0.719, -1.551)
H7: at (-0.274, 1.377, -1.904)
H8: at (-0.597, -1.111, -0.866)
H9: at (0.028, -0.474, 2.471)
H10: at (-1.179, -1.103, 1.467)

Bonds of each atom but hydrogen, with their lengths:
N1: N2 1.411, H6 1.015, H7 1.012
N2: N1 1.411, C3 1.383, H8 1.006
C3: N2 1.383, N4 1.377, O5 1.214
N4: C3 1.377, H9 1.005, H10 1.006
O5: C3 1.214

# CC(=O)ON[C@@H](O)C(=O)O

C1: at (-0.236, 0.286, -2.969)
C2: at (-0.388, -0.135, -1.542)
O3: at (-0.359, -1.274, -1.143)
O4: at (-0.514, 0.939, -0.741)
N5: at (-0.776, 0.553, 0.620)
C6: at (0.486, 0.312, 1.330)
O7: at (0.819, 1.368, 2.166)
C8: at (0.325, -0.968, 2.161)
O9: at (0.580, -0.961, 3.339)
O10: at (-0.079, -2.037, 1.507)
H11: at (-0.361, -0.580, -3.608)
H12: at (0.761, 0.700, -3.110)
H13: at (-0.959, 1.059, -3.217)
H14: at (-1.156, 1.414, 0.998)
H15: at (1.260, 0.144, 0.576)
H16: at (0.891, 0.980, 3.052)
H17: at (-0.293, -1.799, 0.581)

Bonds of each atom but hydrogen, with their lengths:
C1: C2 1.496, H11 1.083, H12 1.089, H13 1.087
C2: C1 1.496, O3 1.207, O4 1.346
O3: C2 1.207
O4: C2 1.346, N5 1.439
N5: O4 1.439, C6 1.468, H14 1.014
C6: N5 1.468, O7 1.387, C8 1.535, H15 1.094
O7: C6 1.387, H16 0.970
C8: C6 1.535, O9 1.205, O10 1.317
O9: C8 1.205
O10: C8 1.317, H17 0.980

C6 [C@@H]: H15, O7, C8 clockwise seen from N5